## Calculated isomers (isolated molecules, 298.15 K)

### C5H7NO4S2 (±0.2 kcal/mol)

isomer,ΔH relative to the lowest isomer listed (kcal/mol)
O=C(O)[C@H]1CS[C@](S)([N+](=O)[O-])C1,0.0
O=C(O)[C@H]1CS[C@@](S)([N+](=O)[O-])C1,1.1

### C7H14F3N3 (±0.6 kcal/mol)

isomer,ΔH relative to the lowest isomer listed (kcal/mol)
CN(C)N1CCN(C(F)(F)F)CC1,34.8
N[C@H]1CC[C@H](C(F)(F)F)[C@@H](N)CN1,0.0

### C12H22B2N2O6 (±0.3 kcal/mol)

isomer,ΔH relative to the lowest isomer listed (kcal/mol)
C=COB(OB(O)O)[C@H]1OCN[C@]2(OC3CC3)CCCN[C@H]12,0.0
C=COB(OB(O)O)[C@H]1OCN[C@@]2(OC3CC3)CCCN[C@H]12,6.7
C=COB(OB(O)O)[C@H]1OCN[C@@]2(OC3CC3)CCCN[C@@H]12,3.7